## Calculated bonds broken and formed (gas phase, 298.15 K, bond dissociation enthalpies in kcal/mol, from a machine-learned potential, ±0.6 kcal/mol)

CN(C)c1cccc(C(=O)NCF)c1 + [H][H] → CN(C)c1ccccc1 + O=CNCF; broken C-C in CN(C)c1cccc(C(=O)NCF)c1 102.2, H-H in [H][H] 104.1; formed C-H in CN(C)c1ccccc1 112.1, C-H in O=CNCF 94.5; ΔH 206.3 - 206.6 = -0.3 kcal/mol

CN(C)c1cccc(C(=O)NCS(C)(=O)=O)c1 + S → CN(C)c1cccc(S)c1 + CS(=O)(=O)CNC=O; broken C-C in CN(C)c1cccc(C(=O)NCS(C)(=O)=O)c1 104.2, S-H in S 90.9; formed C-S in CN(C)c1cccc(S)c1 87.6, C-H in CS(=O)(=O)CNC=O 95.6; ΔH 195.1 - 183.2 = 11.9 kcal/mol

CNC(=O)c1cccc(Br)c1 + F → Fc1cccc(Br)c1 + CNC=O; broken C-C in CNC(=O)c1cccc(Br)c1 100.8, F-H in F 136.3; formed C-F in Fc1cccc(Br)c1 125.9, C-H in CNC=O 94.2; ΔH 237.1 - 220.1 = 17.0 kcal/mol